## Geometry, computed (gas phase, Å, at the energy minimum)

### C#C[C@H]1CC[C@H](c2ccc(F)cc2)C1, C13H13F

27
C#C[C@H]1CC[C@H](c2ccc(F)cc2)C1
H -0.845 2.983 -1.628
H 0.655 2.054 -1.690
C 1.161 -2.223 2.571
H -0.756 0.860 -3.240
F 3.443 -2.459 3.077
H -1.556 -0.285 0.447
C -0.553 1.592 0.055
C 0.171 -1.594 1.821
C -2.516 0.944 -2.118
H 0.518 -0.515 -1.728
H 0.924 -2.978 3.306
C -3.717 1.009 -2.022
H -4.775 1.068 -1.950
H -0.864 -1.866 1.979
H -1.075 -1.270 -1.653
C 2.476 -1.861 2.359
H 3.874 -0.642 1.297
H 2.100 0.471 -0.031
H 0.250 1.978 0.681
C -0.522 -0.358 -1.438
C -0.592 0.037 0.053
C 0.484 -0.621 0.875
C 2.833 -0.898 1.431
C 1.829 -0.285 0.694
H -1.491 1.977 0.453
C -0.400 2.015 -1.411
C -1.056 0.867 -2.192

Rotational constants (GHz): 2.192, 0.312, 0.293

### C#CC[C@H]1CC[C@@H](C(=O)OC)C1, C10H14O2

26
C#CC[C@H]1CC[C@@H](C(=O)OC)C1
H -1.241 -0.803 -0.529
C -1.837 0.097 3.135
H -1.212 0.493 3.930
H -3.420 1.813 -2.316
H -2.607 -0.551 3.538
H 2.132 0.542 0.579
H 2.819 -1.073 0.643
H -2.278 0.923 2.583
H 0.423 1.599 -0.600
H -0.218 -2.157 -0.981
C 0.629 -1.002 0.650
H 0.692 -1.979 1.125
C -0.064 -0.086 1.628
C 2.006 -0.514 -1.314
C 2.012 -0.479 0.219
H 0.803 1.777 -2.305
H 2.685 0.217 -1.753
C -0.206 -1.117 -0.658
C -2.392 1.646 -2.110
C 0.190 1.218 -1.596
H 2.308 -1.501 -1.670
O -1.062 -0.728 2.257
C -1.221 1.474 -1.879
O 0.190 1.077 1.818
C 0.544 -0.273 -1.691
H 0.323 -0.613 -2.703

Rotational constants (GHz): 1.156, 0.773, 0.556

### C#CC[C@H]1CC[C@H](C)C1, C9H14

23
C#CC[C@H]1CC[C@H](C)C1
H -2.308 0.669 1.052
C -0.460 -2.905 -1.373
C 1.010 0.204 0.715
H 2.609 0.458 2.153
H 1.024 0.046 -1.468
C 0.562 0.646 -0.683
C -1.377 0.188 0.752
H -2.600 -0.541 -1.642
C -0.981 0.534 -0.697
C -1.512 -0.477 -1.719
H 3.146 0.476 0.475
H -0.153 0.150 2.578
H -0.041 -3.871 -1.237
H -1.285 -0.132 -2.730
C -0.946 -1.814 -1.542
H 2.305 1.874 1.145
C 2.344 0.783 1.147
H -1.516 -0.891 0.842
H 1.070 -0.888 0.723
H 0.864 1.684 -0.845
C -0.174 0.610 1.590
H -1.411 1.501 -0.964
H -0.166 1.696 1.727

Rotational constants (GHz): 2.532, 1.134, 1.000

### C#CC[C@H]1CC[C@@H](C2CC2)C1, C11H16

27
C#CC[C@H]1CC[C@@H](C2CC2)C1
C 0.548 -0.610 -3.274
C -0.846 0.426 2.786
H 0.857 -1.719 -1.393
C 1.046 0.888 -0.245
C -0.134 0.162 -0.892
H 2.180 -1.587 3.624
C -0.850 0.869 1.318
H -1.743 -0.161 2.995
C 0.333 -0.368 3.133
H -1.732 1.497 1.184
H -1.943 -0.602 0.098
H -0.881 1.303 3.435
H 1.595 1.518 -0.944
C 0.414 1.671 0.911
C 1.318 -1.015 3.387
H -0.738 0.895 -1.442
H -0.410 -1.175 0.757
H 0.130 2.670 0.580
H 1.739 0.139 0.147
C -0.702 -1.368 -2.912
H -1.643 -0.839 -2.977
H 1.102 1.789 1.748
H -0.750 -2.414 -3.169
H 1.338 -1.149 -3.773
H 0.438 0.421 -3.577
C -0.920 -0.306 0.331
C 0.254 -0.936 -1.838

Rotational constants (GHz): 2.210, 0.585, 0.569

### C#CC[C@H]1CC[C@H](CCO)C1, C10H16O

27
C#CC[C@H]1CC[C@H](CCO)C1
C 1.664 2.214 -0.898
C 1.152 1.790 0.466
C -0.569 -2.562 -1.305
H -0.188 -2.133 1.239
H -2.573 -0.477 0.477
H -1.505 -1.580 2.270
H -0.562 0.704 2.295
C -1.587 -0.853 0.197
H -2.377 -2.807 -0.285
H 0.846 2.229 -1.624
C 0.515 0.410 0.452
H 0.412 2.520 0.817
H -0.525 0.130 -1.460
H -2.429 -1.669 -1.619
H -1.311 1.241 -0.345
C -0.753 0.303 -0.408
H 1.394 -3.378 -2.093
C -0.831 -1.280 1.469
C 0.479 -2.989 -1.722
H 1.246 -0.314 0.076
H 2.404 1.498 -1.255
C 0.040 -0.078 1.820
C -1.819 -2.011 -0.781
O 2.329 3.469 -0.871
H 1.985 1.815 1.171
H 0.862 -0.321 2.492
H 1.701 4.130 -0.576

Rotational constants (GHz): 1.735, 0.582, 0.503